Binding of pairs of molecules, calculated (gas phase, best geometry found, against the relaxed molecules far apart, from a machine-learned potential, ±0.4 kJ/mol)

pair                                interaction energy (kJ/mol)  closest contact
C[C@@H](O)[C@@H](O)F with c1ccncc1  -43.6                        H···N 1.84 Å

24
C[C@@H](O)[C@@H](O)F and c1ccncc1, interaction energy -43.6 kJ/mol
C -1.565 -0.831 -1.903
C -1.473 0.680 -1.933
O -1.539 1.262 -0.646
C -0.214 1.180 -2.630
O -0.045 2.523 -2.442
F 0.887 0.495 -2.094
H -1.487 -1.240 -2.911
H -0.761 -1.248 -1.301
H -2.520 -1.134 -1.478
H -2.313 1.094 -2.493
H -0.935 0.776 -0.046
H -0.206 0.966 -3.697
H -0.418 2.704 -1.566
C 1.868 -1.123 3.106
C 0.493 -1.113 3.299
C -0.310 -0.555 2.315
N 0.174 -0.030 1.185
C 1.499 -0.044 1.006
C 2.381 -0.575 1.939
H 2.526 -1.552 3.849
H 0.047 -1.530 4.190
H -1.386 -0.524 2.428
H 1.852 0.379 0.076
H 3.443 -0.560 1.747